Calculated positions (Å) and forces (eV/Å, ±0.009), a distorted molecule. Atoms in the order of the SMILES, hydrogens last

N#Cc1ccc([C@H]2C(=O)NC(=O)[C@H]2Cl)cc1

Energy above the relaxed shape: 10.762 eV

atom x y z Fx Fy Fz
N1 5.131 2.000 -0.873 3.125 1.322 -0.290
C2 4.255 1.329 -0.606 -3.374 -0.310 -0.561
C3 2.874 0.976 -0.572 -2.264 -0.943 2.509
C4 2.325 -0.143 -1.130 11.903 0.442 -5.778
C5 1.282 -0.837 -0.907 -6.440 -6.748 -3.126
C6 0.380 -0.270 -0.159 -2.719 3.069 6.530
C7 -1.191 -0.844 0.242 11.948 -0.825 -11.762
C8 -1.589 -0.918 1.425 -3.879 4.911 19.193
O9 -1.044 -0.653 2.675 -1.859 -2.479 -6.652
N10 -3.036 -0.659 1.428 4.920 -2.319 3.415
C11 -3.448 -0.675 0.242 -3.222 4.726 -7.379
O12 -4.558 -0.381 -0.171 0.160 -1.394 0.273
C13 -2.066 -0.215 -0.715 -4.858 -7.277 -3.211
Cl14 -2.032 1.377 -1.066 0.224 2.985 0.028
C15 0.906 0.876 0.645 -14.213 -6.427 1.437
C16 1.937 1.434 0.422 13.520 9.715 0.644
H17 3.217 -0.613 -1.890 -2.737 0.803 1.798
H18 0.894 -1.795 -1.530 1.623 2.092 1.306
H19 -0.696 -1.864 0.100 -1.474 0.265 -0.936
H20 -3.548 -0.623 2.264 -0.732 -0.126 1.074
H21 -2.234 -0.852 -1.930 0.768 1.610 3.987
H22 0.152 1.265 1.336 0.564 -0.144 0.083
H23 2.288 2.422 1.209 -0.984 -2.951 -2.582